Calculated isomers (isolated molecules, 298.15 K, ±0.8 kJ/mol):

C4H9F2NSi

| isomer | ΔH relative to the lowest isomer listed (kJ/mol) |
| --- | --- |
| C/N=C(\[SiH3])CC(F)F | 0.0 |
| C/N=C(/[SiH3])CC(F)F | 11.8 |

C5H6O3

| isomer | ΔH relative to the lowest isomer listed (kJ/mol) |
| --- | --- |
| CC(=O)/C=C/C(=O)O | 0.0 |
| CC(=O)/C=C\C(=O)O | 11.2 |

C4H4F3NO3S

| isomer | ΔH relative to the lowest isomer listed (kJ/mol) |
| --- | --- |
| O=C(CS)O/N=C\OC(F)(F)F | 0.0 |
| O=C(CS)O/N=C/OC(F)(F)F | 5.2 |

C15H16O

| isomer | ΔH relative to the lowest isomer listed (kJ/mol) |
| --- | --- |
| C(/C=C\Oc1ccccc1)=C/C=C/C1CC1 | 0.0 |
| C(=C/C1CC1)/C=C/C=C/Oc1ccccc1 | 0.8 |
| C(/C=C\C1CC1)=C/C=C/Oc1ccccc1 | 6.2 |
| C(=C/C=C/C1CC1)/C=C/Oc1ccccc1 | 6.8 |